Bond dissociation enthalpy by substituent, computed (gas phase, 298.15 K, from a machine-learned potential, ±0.02 eV)

{"substituent": "ethynyl", "molecule": "C#Cc1ncc(C(N)=O)cn1", "product": "C#Cc1n[c]c(C(N)=O)cn1 + [H]", "bond_dissociation_enthalpy_ev": 4.730}
{"substituent": "benzyl", "molecule": "NC(=O)c1cnc(Cc2ccccc2)nc1", "product": "NC(=O)c1[c]nc(Cc2ccccc2)nc1 + [H]", "bond_dissociation_enthalpy_ev": 4.502}
{"substituent": "carboxy", "molecule": "NC(=O)c1cnc(C(=O)O)nc1", "product": "NC(=O)c1[c]nc(C(=O)O)nc1 + [H]", "bond_dissociation_enthalpy_ev": 4.622}
{"substituent": "tert-butyl", "molecule": "CC(C)(C)c1ncc(C(N)=O)cn1", "product": "CC(C)(C)c1n[c]c(C(N)=O)cn1 + [H]", "bond_dissociation_enthalpy_ev": 4.470}
{"substituent": "hydroxy", "molecule": "NC(=O)c1cnc(O)nc1", "product": "NC(=O)c1[c]nc(O)nc1 + [H]", "bond_dissociation_enthalpy_ev": 4.535}

{"substituent": "fluoromethyl", "molecule": "N#CCC(O)CCF", "product": "N#CCC(O)[CH]CF + [H]", "bond_dissociation_enthalpy_ev": 4.409}
{"substituent": "methylsulfonyl", "molecule": "CS(=O)(=O)CC(O)CC#N", "product": "CS(=O)(=O)[CH]C(O)CC#N + [H]", "bond_dissociation_enthalpy_ev": 4.464}
{"substituent": "acetamido", "molecule": "CC(=O)NCC(O)CC#N", "product": "CC(=O)N[CH]C(O)CC#N + [H]", "bond_dissociation_enthalpy_ev": 4.169}
{"substituent": "acetyl", "molecule": "CC(=O)CC(O)CC#N", "product": "CC(=O)[CH]C(O)CC#N + [H]", "bond_dissociation_enthalpy_ev": 4.131}
{"substituent": "cyano", "molecule": "N#CCC(O)CC#N", "product": "N#C[CH]C(O)CC#N + [H]", "bond_dissociation_enthalpy_ev": 4.162}

{"substituent": "benzyl", "molecule": "CN(CC(C)(C)C)C(=O)CCc1ccccc1", "product": "CN(CC(C)(C)C)C(=O)[CH]Cc1ccccc1 + [H]", "bond_dissociation_enthalpy_ev": 4.119}
{"substituent": "mercapto", "molecule": "CN(CC(C)(C)C)C(=O)CS", "product": "CN(CC(C)(C)C)C(=O)[CH]S + [H]", "bond_dissociation_enthalpy_ev": 3.667}
{"substituent": "ethyl", "molecule": "CCCC(=O)N(C)CC(C)(C)C", "product": "CC[CH]C(=O)N(C)CC(C)(C)C + [H]", "bond_dissociation_enthalpy_ev": 4.094}
{"substituent": "isopropyl", "molecule": "CC(C)CC(=O)N(C)CC(C)(C)C", "product": "CC(C)[CH]C(=O)N(C)CC(C)(C)C + [H]", "bond_dissociation_enthalpy_ev": 4.104}
{"substituent": "methoxycarbonyl", "molecule": "COC(=O)CC(=O)N(C)CC(C)(C)C", "product": "COC(=O)[CH]C(=O)N(C)CC(C)(C)C + [H]", "bond_dissociation_enthalpy_ev": 4.115}